Computed reaction energies (isolated molecules, 298.15 K, ±0.03 eV):

reaction: type, ΔH (eV), ΔG (eV)
C=CC(O)C(=O)OCC(=O)O + Br ⇌ O=C(O)COC(=O)C(O)CCBr: addition of hydrogen bromide to the C=C bond, -0.771, -0.302
C=CC(O)C(=O)OCC(=O)O ⇌ C=CC(O)C(=O)OC + O=C=O: loss of carbon dioxide, -0.360, -0.841
C=C(C)CN=CB(O)O + C=CC=C ⇌ CC1(CN=CB(O)O)CC=CCC1: Diels-Alder reaction with 1,3-butadiene, -1.732, -1.048
C=C(C)CN=CB(O)O + ClCl ⇌ C=C(C)C(Cl)N=CB(O)O + Cl: chlorination of a saturated carbon, -1.376, -1.344
C=Cc1cccc(C(=O)NCN(C)C)c1 + BrBr ⇌ CN(C)CNC(=O)c1cccc(C(Br)CBr)c1: addition of bromine to the C=C bond, -1.140, -0.610
C=Cc1cccc(C(=O)NCN(C)C)c1 + Cl ⇌ CN(C)CNC(=O)c1cccc(CCCl)c1: addition of hydrogen chloride to the C=C bond, -0.551, -0.086
CCNS(=O)(=O)c1cccc(C(F)(F)F)c1 + ClCl ⇌ CCNS(=O)(=O)c1ccc(Cl)c(C(F)(F)F)c1 + Cl: chlorination of the aromatic ring, -1.111, -1.079
CCNS(=O)(=O)c1cccc(C(F)(F)F)c1 + ClCl ⇌ O=S(=O)(NCCCl)c1cccc(C(F)(F)F)c1 + Cl: chlorination of a saturated carbon, -1.226, -1.177